Geometry, calculated (gas phase, Å, at the energy minimum):

28
C9H17NO
H -2.24 2.04 1.22
H -0.74 1.43 1.89
H -0.99 3.59 -0.07
H -2.24 0.50 -0.56
H -0.25 -0.17 -1.70
H -2.26 -0.86 1.60
H 0.92 2.23 -1.55
H 0.47 2.97 0.67
H 1.96 -1.39 1.04
H 1.86 -1.53 -2.02
H 1.89 0.24 -0.58
H -1.74 -1.72 0.16
C -1.25 1.66 0.96
H 2.80 -2.48 -0.85
H -0.20 -2.30 1.94
H -0.79 2.16 -1.95
C -1.36 0.40 0.09
C 1.00 -1.21 0.54
H 1.63 -3.28 -1.92
C -0.15 -1.29 1.53
C -0.43 2.68 0.13
N 1.05 0.10 -0.04
C -0.06 1.95 -1.17
H 0.08 -0.60 2.35
O 0.79 -2.27 -0.40
C -0.13 0.47 -0.82
C 1.83 -2.38 -1.34
C -1.46 -0.92 0.86
SMILES: CO[C@@H]1CC[C@H]2CCC[C@H]2N1

15
C5H4F3NO2
H 1.70 -0.15 0.92
C -0.54 -0.01 -0.86
C 0.71 0.03 1.28
H -1.82 0.00 -2.54
N 0.66 0.18 2.73
O -0.41 0.38 3.28
F 0.45 -0.37 -2.97
F 1.60 0.71 -1.51
C -0.42 0.12 0.58
H -2.62 0.29 -0.89
C -1.73 0.10 -1.47
H -1.34 0.30 1.13
O 1.74 0.07 3.30
C 0.70 -0.27 -1.67
F 1.30 -1.40 -1.29
SMILES: C=C(/C=C/[N+](=O)[O-])C(F)(F)F

15
C5H4F3NO2
O 2.78 -1.09 1.67
H -0.16 0.55 1.97
H 2.79 -0.10 -0.60
F -1.64 1.37 -1.94
C -0.94 0.47 1.23
O 0.89 -1.96 1.06
H 0.87 1.05 -1.48
N 1.81 -1.17 0.93
C -1.73 0.32 -1.10
F -1.62 -0.78 -1.86
F -2.95 0.32 -0.57
H -1.97 0.48 1.56
C 0.72 0.41 -0.62
C -0.64 0.38 -0.07
C 1.80 -0.24 -0.19
SMILES: C=C(/C=C\[N+](=O)[O-])C(F)(F)F